A distorted molecule, computed forces (eV/Å, ±0.009) and positions (Å). Atoms in the order of the SMILES, hydrogens last

CC(C)(C)/C=C/C(=O)OCC1CCC1

Energy above the relaxed shape: 5.679 eV

C1: force (-3.021, 5.532, 1.766); at (1.822, -3.982, 0.772)
C2: force (0.727, -3.620, -0.884); at (2.036, -2.574, -0.057)
C3: force (0.629, 3.137, 0.491); at (3.552, -2.529, -0.092)
C4: force (-5.057, -6.655, 6.664); at (1.529, -2.782, -1.528)
C5: force (1.185, -4.123, -3.241); at (1.488, -1.408, 0.668)
C6: force (-3.285, 1.955, -4.472); at (0.583, -0.607, 0.307)
C7: force (-0.371, 0.293, 3.184); at (0.218, 0.531, 1.127)
O8: force (0.605, -0.550, -0.979); at (0.584, 0.734, 2.283)
O9: force (-1.114, 0.072, -2.988); at (-0.705, 1.287, 0.616)
C10: force (-0.586, 2.146, -6.504); at (-1.183, 2.389, 1.354)
C11: force (2.881, -4.923, 0.620); at (-2.257, 3.246, 0.424)
C12: force (-3.318, 14.816, 2.720); at (-3.375, 2.256, -0.135)
C13: force (-4.911, -1.144, -0.499); at (-3.173, 3.281, -1.432)
C14: force (2.042, 3.486, 2.580); at (-1.865, 3.643, -1.020)
H15: force (0.679, -0.683, -0.648); at (2.135, -3.776, 1.813)
H16: force (1.415, -2.303, -1.216); at (2.146, -4.800, 0.271)
H17: force (-0.160, -0.584, -0.301); at (0.739, -4.013, 0.924)
H18: force (0.436, -2.706, -1.406); at (4.063, -3.268, -0.580)
H19: force (-0.856, 0.099, 0.496); at (4.145, -2.437, 0.824)
H20: force (0.000, 0.742, -0.171); at (3.882, -1.679, -0.674)
H21: force (1.585, 4.986, -4.540); at (1.739, -2.015, -2.045)
H22: force (0.903, 0.837, -0.745); at (1.736, -3.830, -1.790)
H23: force (2.555, 1.093, -0.490); at (0.321, -2.963, -1.407)
H24: force (2.437, 0.940, 5.929); at (1.900, -1.441, 1.534)
H25: force (0.604, 0.923, 2.319); at (0.134, -0.790, -0.765)
H26: force (2.194, 1.878, 1.426); at (-0.368, 2.963, 1.530)
H27: force (-2.765, -1.667, 5.072); at (-1.688, 2.004, 2.079)
H28: force (-0.847, 1.178, 0.412); at (-2.577, 3.999, 1.081)
H29: force (0.252, -0.787, -0.176); at (-4.348, 2.405, 0.339)
H30: force (3.721, -11.311, -3.590); at (-3.111, 1.480, -0.472)
H31: force (-0.632, -0.134, -0.211); at (-3.810, 4.146, -1.281)
H32: force (0.420, 0.486, 0.227); at (-3.406, 2.800, -2.399)
H33: force (-0.784, -1.803, -0.249); at (-1.465, 4.729, -1.115)
H34: force (2.439, -1.605, -0.596); at (-1.231, 2.975, -1.460)